Calculated effects of one substituent (isolated molecules, 298.15 K, machine-learned potential, ±0.5 kcal/mol):

Bond dissociation enthalpy

{"substituent": "4-chlorophenyl", "molecule": "CC(=O)NCC(=N)OCc1ccc(Cl)cc1", "product": "CC(=O)NCC(=N)[O] + [CH2]c1ccc(Cl)cc1", "bond_dissociation_enthalpy_kcal_per_mol": 67.3}
{"substituent": "dimethylphosphino", "molecule": "CC(=O)NCC(=N)OCP(C)C", "product": "CC(=O)NCC(=N)[O] + [CH2]P(C)C", "bond_dissociation_enthalpy_kcal_per_mol": 73.4}
{"substituent": "oxiranyl", "molecule": "CC(=O)NCC(=N)OCC1CO1", "product": "CC(=O)NCC(=N)[O] + [CH2]C1CO1", "bond_dissociation_enthalpy_kcal_per_mol": 77.2}
{"substituent": "H", "molecule": "COC(=N)CNC(C)=O", "product": "[CH3] + CC(=O)NCC(=N)[O]", "bond_dissociation_enthalpy_kcal_per_mol": 78.6}
{"substituent": "methylsulfonyl", "molecule": "CC(=O)NCC(=N)OCS(C)(=O)=O", "product": "CC(=O)NCC(=N)[O] + [CH2]S(C)(=O)=O", "bond_dissociation_enthalpy_kcal_per_mol": 80.7}
{"substituent": "propargyl", "molecule": "C#CCCOC(=N)CNC(C)=O", "product": "C#CC[CH2] + CC(=O)NCC(=N)[O]", "bond_dissociation_enthalpy_kcal_per_mol": 81.0}

{"substituent": "isopropyl", "molecule": "CB(C)CC(C)C", "product": "[CH3] + C[B]CC(C)C", "bond_dissociation_enthalpy_kcal_per_mol": 102.8}
{"substituent": "trimethylsilyl", "molecule": "CB(C)C[Si](C)(C)C", "product": "[CH3] + C[B]C[Si](C)(C)C", "bond_dissociation_enthalpy_kcal_per_mol": 103.1}
{"substituent": "4-aminophenyl", "molecule": "CB(C)Cc1ccc(N)cc1", "product": "[CH3] + C[B]Cc1ccc(N)cc1", "bond_dissociation_enthalpy_kcal_per_mol": 103.7}
{"substituent": "methoxymethyl", "molecule": "COCCB(C)C", "product": "C[B]CCOC + [CH3]", "bond_dissociation_enthalpy_kcal_per_mol": 103.8}
{"substituent": "formyl", "molecule": "CB(C)CC=O", "product": "[CH3] + C[B]CC=O", "bond_dissociation_enthalpy_kcal_per_mol": 103.8}
{"substituent": "fluoro", "molecule": "CB(C)CF", "product": "[CH3] + C[B]CF", "bond_dissociation_enthalpy_kcal_per_mol": 104.3}
{"substituent": "carboxy", "molecule": "CB(C)CC(=O)O", "product": "[CH3] + C[B]CC(=O)O", "bond_dissociation_enthalpy_kcal_per_mol": 104.5}
{"substituent": "trifluoromethoxy", "molecule": "CB(C)COC(F)(F)F", "product": "[CH3] + C[B]COC(F)(F)F", "bond_dissociation_enthalpy_kcal_per_mol": 105.1}

Proton affinity

{"substituent": "trifluoromethyl", "molecule": "CN(C)N1CCN(C(F)(F)F)CC1", "product": "CN(C)[NH+]1CCN(C(F)(F)F)CC1", "proton_affinity_kcal_per_mol": 221.4}
{"substituent": "chloro", "molecule": "CN(C)N1CCN(Cl)CC1", "product": "CN(C)[NH+]1CCN(Cl)CC1", "proton_affinity_kcal_per_mol": 222.8}
{"substituent": "acetyl", "molecule": "CC(=O)N1CCN(N(C)C)CC1", "product": "CC(=O)N1CC[NH+](N(C)C)CC1", "proton_affinity_kcal_per_mol": 223.8}
{"substituent": "mercapto", "molecule": "CN(C)N1CCN(S)CC1", "product": "CN(C)[NH+]1CCN(S)CC1", "proton_affinity_kcal_per_mol": 225.4}
{"substituent": "methylthio", "molecule": "CSN1CCN(N(C)C)CC1", "product": "CSN1CC[NH+](N(C)C)CC1", "proton_affinity_kcal_per_mol": 227.2}
{"substituent": "hydroxy", "molecule": "CN(C)N1CCN(O)CC1", "product": "CN(C)[NH+]1CCN(O)CC1", "proton_affinity_kcal_per_mol": 227.6}
{"substituent": "aminomethyl", "molecule": "CN(C)N1CCN(CN)CC1", "product": "CN(C)[NH+]1CCN(CN)CC1", "proton_affinity_kcal_per_mol": 231.4}
{"substituent": "tert-butyl", "molecule": "CN(C)N1CCN(C(C)(C)C)CC1", "product": "CN(C)[NH+]1CCN(C(C)(C)C)CC1", "proton_affinity_kcal_per_mol": 232.3}